Calculated tautomeric equilibria (gas phase, 298.15 K, ±0.4 kcal/mol):

tautomer A: tautomer B, ΔH (A to B) (kcal/mol), ΔG (A to B) (kcal/mol)
CC#CC(O)C(O)=C[SiH3]: CC#CC(O)C(=O)C[SiH3], -10.8, -10.7
CC#CC(O)=C(O)C[SiH3]: CC#CC(O)C(=O)C[SiH3], -4.7, -3.9
CC#CC(=O)C(O)C[SiH3]: CC#CC(O)C(=O)C[SiH3], -1.8, -2.4